**Conformers (computed, isolated molecules, atoms numbered as in the SMILES, hydrogens last, from a machine-learned potential, ±0.1 kcal/mol)**

**C#C/C=C\C(=O)CCC(C)=O**

conformer: shape, ΔE (kcal/mol)
- 1: C3-C4-C5-O6 179°; C4-C5-C7-C8 -178°; C5-C7-C8-C9 67°; C7-C8-C9-C10 -153°, 0.00
- 2: C3-C4-C5-O6 179°; C4-C5-C7-C8 -179°; C5-C7-C8-C9 -179°; C7-C8-C9-C10 -177°, 0.84
- 3: C3-C4-C5-O6 5°; C4-C5-C7-C8 -178°; C5-C7-C8-C9 67°; C7-C8-C9-C10 -150°, 1.37
- 4: C3-C4-C5-O6 3°; C4-C5-C7-C8 179°; C5-C7-C8-C9 -179°; C7-C8-C9-C10 -177°, 2.42

**C#C/C=C/C(=O)C[N+](=O)[O-]**

- 1: C3-C4-C5-O6 1°; C4-C5-C7-N8 14°; C5-C7-N8-O9 -95°, 0.00
- 2: C3-C4-C5-O6 1°; C4-C5-C7-N8 180°; C5-C7-N8-O9 91°, 0.27
- 3: C3-C4-C5-O6 -168°; C4-C5-C7-N8 57°; C5-C7-N8-O9 54°, 0.62
- 4: C3-C4-C5-O6 -180°; C4-C5-C7-N8 180°; C5-C7-N8-O9 90°, 0.74

**C#C/C=C/C(=O)Cc1ccc(Cl)cc1**

- 1: C3-C4-C5-O6 -2°; C4-C5-C7-C8 65°; C5-C7-C8-C9 -118°, 0.00
- 2: C3-C4-C5-O6 -4°; C4-C5-C7-C8 68°; C5-C7-C8-C9 62°, 0.00
- 3: C3-C4-C5-O6 177°; C4-C5-C7-C8 77°; C5-C7-C8-C9 51°, 0.38

**C#C/C=C\C(=O)Cc1ccc(Cl)cc1**

- 1: C3-C4-C5-O6 160°; C4-C5-C7-C8 -78°; C5-C7-C8-C9 116°, 0.00
- 2: C3-C4-C5-O6 158°; C4-C5-C7-C8 -79°; C5-C7-C8-C9 -69°, 0.02
- 3: C3-C4-C5-O6 -180°; C4-C5-C7-C8 180°; C5-C7-C8-C9 89°, 0.32
- 4: C3-C4-C5-O6 -2°; C4-C5-C7-C8 67°; C5-C7-C8-C9 58°, 0.82

**C#C/C=C/C(=O)Cc1ccc(F)cc1**

- 1: C3-C4-C5-O6 -3°; C4-C5-C7-C8 67°; C5-C7-C8-C9 62°, 0.00
- 2: C3-C4-C5-O6 0°; C4-C5-C7-C8 64°; C5-C7-C8-C9 60°, 0.01
- 3: C3-C4-C5-O6 1°; C4-C5-C7-C8 -64°; C5-C7-C8-C9 113°, 0.01
- 4: C3-C4-C5-O6 176°; C4-C5-C7-C8 78°; C5-C7-C8-C9 -131°, 0.42
- 5: C3-C4-C5-O6 2°; C4-C5-C7-C8 176°; C5-C7-C8-C9 73°, 0.91

**C#C/C=C\C(=O)Cc1ccc(F)cc1**

- 1: C3-C4-C5-O6 -160°; C4-C5-C7-C8 78°; C5-C7-C8-C9 62°, 0.00
- 2: C3-C4-C5-O6 180°; C4-C5-C7-C8 180°; C5-C7-C8-C9 90°, 0.35
- 3: C3-C4-C5-O6 -5°; C4-C5-C7-C8 64°; C5-C7-C8-C9 61°, 0.79